Acidities of CC(=O)CCC(CCO)C(C)(C)C (calculated, isolated molecules, 298.15 K, from a machine-learned potential, ±2 kJ/mol)

ion formed	atom	deprotonation enthalpy (kJ/mol)
CC(=O)[CH-]CC(CCO)C(C)(C)C	C	1460
[CH2-]C(=O)CCC(CCO)C(C)(C)C	C	1492
CC(=O)CCC(CC[O-])C(C)(C)C	O	1523